Calculated reaction thermochemistry (gas phase, 298.15 K, ±0.03 eV)

reaction,heat of reaction (eV),ΔG (eV)
COOCC(=O)OCS + [H][H] -> CO + O=C(CO)OCS,-3.016,-3.187
COOCC(=O)OCS + ClCl -> O=C(COOCCl)OCS + Cl,-1.220,-1.195
CS(=O)COC(=O)CN + C -> CCN + CS(=O)COC=O,0.445,0.374
CS(=O)COC(=O)CN + O -> CS(=O)CO + NCC(=O)O,-0.084,-0.120
CSCC(=O)OCCO + C -> CCOC(=O)CSC + CO,0.242,0.133
CSCC(=O)OCCO -> CSCC(=O)OCC=O + [H][H],0.872,0.475
CSCC(=O)OCS + C -> CCSC + O=COCS,0.382,0.288
CSCC(=O)OCS + ClCl -> O=C(CSCCl)OCS + Cl,-1.172,-1.125
CSCOC(=O)CC#N + O -> CSCOC(=O)CC(N)=O,-0.929,-0.421
CSCOC(=O)CC#N + C -> CCC#N + CSCOC=O,0.258,0.164
CSCOC(=O)CC=O + CN -> CN=CCC(=O)OCSC + O,-0.223,-0.190
CSCOC(=O)CC=O + CO -> COC(O)CC(=O)OCSC,-0.701,-0.109